Bond strengths of CC(=S)OCS (calculated, gas phase, 298.15 K, from a machine-learned potential, ±1.8 kJ/mol):

bond: radicals formed; bond dissociation enthalpy (kJ/mol)
C-C: [CH3] + S=[C]OCS; 380.3
C-O: C[C]=S + [O]CS; 396.2
C-O: CC([O])=S + [CH2]S; 243.6
C-S: [CH2]OC(C)=S + [SH]; 311.3
C-H: [CH2]C(=S)OCS + [H]; 382.3
C-H: CC(=S)O[CH]S + [H]; 408.4
S-H: CC(=S)OC[S] + [H]; 352.4